# Isomers of C12H11NOS, computed (gas phase, 298.15 K, machine-learned potential, ±0.2 kcal/mol)

isomer: enthalpy above the lowest of these (kcal/mol)
N#Cc1ccc([C@@H]2CC[C@H](S)C2=O)cc1: 0.0
N#Cc1ccc([C@@H]2CC[C@@H](S)C2=O)cc1: 1.1